Proton affinities (calculated, isolated molecules, 298.15 K, ±2 kJ/mol)

C#CC(CCO)C(=O)NCC=C

| ion formed | atom | proton affinity (kJ/mol) |
| --- | --- | --- |
| C#CC(CCO)C(=[OH+])NCC=C | O | 943.5 |

CSc1ccc(CO)s1

| ion formed | atom | proton affinity (kJ/mol) |
| --- | --- | --- |
| C[SH+]c1ccc(CO)s1 | S | 841.4 |

COc1ccc(-c2ccnc([N+](=O)[O-])n2)cc1

| ion formed | atom | proton affinity (kJ/mol) |
| --- | --- | --- |
| COc1ccc(-c2cc[nH+]c([N+](=O)[O-])n2)cc1 | N | 908.4 |
| COc1ccc(-c2ccnc([N+](=O)[O-])[nH+]2)cc1 | N | 895.8 |
| C[OH+]c1ccc(-c2ccnc([N+](=O)[O-])n2)cc1 | O | 754.3 |

CS(=O)(=O)COC(=O)OCCC#N

| ion formed | atom | proton affinity (kJ/mol) |
| --- | --- | --- |
| CS(=O)(=[OH+])COC(=O)OCCC#N | O | 858.8 |
| CS(=O)(=O)COC(=[OH+])OCCC#N | O | 836.2 |
| CS(=O)(=O)C[OH+]C(=O)OCCC#N | O | 719.7 |

NC(Cc1ccccc1)C(=O)NCO

| ion formed | atom | proton affinity (kJ/mol) |
| --- | --- | --- |
| [NH3+]C(Cc1ccccc1)C(=O)NCO | N | 934.6 |
| NC(Cc1ccccc1)C(=[OH+])NCO | O | 919.9 |